Calculated proton affinities (gas phase, 298.15 K, ±2 kJ/mol)

C=COC(C#CC)C=C:

ion formed: atom; proton affinity (kJ/mol)
C=C[OH+]C(C#CC)C=C: O; 809.3

C#CCC(N)(O)CC(C)=O:

C#CCC([NH3+])(O)CC(C)=O: N; 942.8

COC(CCC(=O)O)OC:

COC(CCC(=O)O)[OH+]C: O; 904.1